**Computed tautomeric equilibria (isolated molecules, 298.15 K, ±0.018 eV)**

tautomer A: tautomer B | ΔH (A to B) (eV) | ΔG (A to B) (eV)
CC(=O)C1NCCC1N: C=C(O)C1NCCC1N | 0.413 | 0.441
CC(=O)C1NCCC1N: CC(O)=C1NCCC1N | 0.288 | 0.304